## Reaction thermochemistry, computed (isolated molecules, 298.15 K, machine-learned potential, ±0.6 kcal/mol)

{"reaction": "CN(C=O)CC1CC1 + chlorine, ClCl → CN(C=O)CC1(Cl)CC1 + hydrogen chloride, Cl", "type": "chlorination of a saturated carbon", "reaction_enthalpy_kcal_per_mol": -30.4}
{"reaction": "CN(C=O)CC1CC1 + water, O → CNCC1CC1 + formic acid, O=CO", "type": "hydrolysis of the C(=O)-N bond", "reaction_enthalpy_kcal_per_mol": 9.1}